**Calculated geometry of C=C(NO)[C@@H](S)S(=O)(=O)[C@]1(O[C@@H]2CCS2)C[C@@H]1CSc1ncco1, C13H18N2O5S4 (gas phase, Å, at the energy minimum)**

42
C13H18N2O5S4
N 3.286 -1.685 1.858
S 1.015 1.107 -4.086
H 2.084 1.254 -2.008
C 0.000 1.057 -1.544
C -1.066 -2.031 -4.668
C 2.307 -0.989 2.601
S -1.846 0.534 3.147
H 1.462 -0.377 -2.245
H 0.877 0.577 2.440
S 0.459 -0.826 0.630
O -0.884 1.438 0.696
H 4.790 -2.470 2.672
H 3.558 0.389 0.625
H -0.256 2.107 -1.604
H 2.872 -2.125 1.042
C -1.800 -1.149 -5.376
H -2.128 3.202 1.720
C -2.059 1.089 1.408
H 2.624 -1.856 4.489
H -2.632 0.366 0.830
H -1.136 -3.079 -4.449
C -2.952 1.984 3.335
H -3.956 1.673 3.609
H -2.175 0.539 -1.492
O -0.006 -1.359 -4.123
C 1.220 0.676 -2.333
C 2.086 -1.125 3.909
C -2.797 2.354 1.851
O 1.247 -1.572 -0.317
H -2.698 -1.317 -5.941
C -0.183 -0.074 -4.528
H -3.724 2.549 1.316
S 2.598 1.258 0.966
H 1.352 -0.499 4.392
H -1.054 -0.881 -1.790
H -2.591 2.726 4.040
C 1.557 0.030 1.789
N -1.226 0.114 -5.269
O -0.527 -1.513 1.412
C -1.180 0.128 -1.422
C -0.384 0.504 -0.202
O 3.867 -2.729 2.621

Rotational constants (GHz): 0.242, 0.128, 0.101